# Bond lengths and angles of C[C@H](C[C@H]1CCSC1)C[C@H]1Cc2onnc2C[C@@H]1N, calculated (isolated molecules, atoms numbered as in the SMILES, hydrogens last)

| bond | length (Å) |
| --- | --- |
| C1-C2 | 1.525 |
| C2-C3 | 1.531 |
| C3-C4 | 1.524 |
| C4-C5 | 1.526 |
| C5-C6 | 1.522 |
| C6-S7 | 1.826 |
| S7-C8 | 1.821 |
| C2-C9 | 1.530 |
| C9-C10 | 1.531 |
| C10-C11 | 1.542 |
| C11-C12 | 1.484 |
| C12:O13 | 1.330 |
| O13:N14 | 1.450 |
| N14:N15 | 1.253 |
| N15:C16 | 1.377 |
| C16-C17 | 1.486 |
| C17-C18 | 1.543 |
| C18-N19 | 1.462 |
| C8-C4 | 1.526 |
| C18-C10 | 1.540 |
| C16:C12 | 1.353 |

| angle | value (degrees) |
| --- | --- |
| C1-C2-C3 | 111.3 |
| C1-C2-C9 | 111.5 |
| C3-C2-C9 | 108.9 |
| C2-C3-C4 | 115.4 |
| C3-C4-C5 | 114.0 |
| C3-C4-C8 | 111.5 |
| C5-C4-C8 | 105.0 |
| C4-C5-C6 | 106.8 |
| C5-C6-S7 | 106.0 |
| C6-S7-C8 | 93.8 |
| S7-C8-C4 | 106.7 |
| C2-C9-C10 | 116.3 |
| C9-C10-C11 | 109.8 |
| C9-C10-C18 | 112.8 |